## Calculated geometry (gas phase, Å, at the energy minimum)

17
C7H8N2
H 1.007 -0.785 -1.986
C 0.799 2.184 1.882
N 0.799 2.323 0.556
H -1.371 0.022 -1.929
C 0.248 -1.467 -1.631
C 0.072 0.047 1.843
H -1.955 -1.697 -1.794
H 0.414 1.370 -1.221
N 0.454 1.098 2.570
C 0.413 1.256 -0.143
C 0.028 0.056 0.452
H -0.211 -0.843 2.393
H -0.671 -1.981 0.311
C -1.168 -0.985 -1.597
C -0.399 -1.137 -0.308
H 1.111 3.045 2.458
H 0.428 -2.507 -1.853

Structure: c1ncc(C2CC2)cn1